Distorted molecules: calculated forces (eV/Å, ±0.009) and positions (Å); atoms in the order of the SMILES, hydrogens last

COC(Cc1ccc(Cl)cc1)OC

Energy above the relaxed shape: 0.475 eV

atom Fx Fy Fz x y z
C1 -2.073 1.804 1.016 1.049 2.122 -1.748
O2 -0.039 -0.188 -0.361 0.044 1.425 -1.004
C3 1.436 0.808 -0.421 -0.045 0.055 -1.359
C4 -0.432 -0.662 0.375 -0.901 -0.616 -0.341
C5 -1.251 0.102 -0.957 -0.181 -0.729 0.999
C6 1.074 -0.642 0.559 0.409 -1.926 1.348
C7 -1.142 3.478 0.423 1.117 -2.074 2.552
C8 -1.691 0.800 -2.308 1.169 -0.965 3.450
Cl9 0.526 -0.198 0.754 1.968 -1.057 4.935
C10 0.407 -1.552 -0.704 0.495 0.256 3.103
C11 1.263 -0.686 1.699 -0.185 0.351 1.869
O12 -0.920 0.493 -0.094 -0.437 -0.128 -2.693
C13 -0.871 -1.869 0.581 -1.765 0.356 -2.948
H14 -0.144 0.052 -0.552 0.839 2.100 -2.800
H15 0.142 -1.154 -0.603 1.003 3.181 -1.356
H16 1.755 -0.805 0.387 1.993 1.727 -1.566
H17 -0.120 -0.250 0.013 0.979 -0.337 -1.342
H18 -0.066 0.023 0.142 -1.815 -0.034 -0.236
H19 0.263 0.405 0.389 -1.193 -1.605 -0.748
H20 -0.104 0.109 0.085 0.399 -2.758 0.651
H21 0.943 -2.176 0.274 1.637 -2.901 2.861
H22 -0.016 0.091 0.272 0.541 1.106 3.757
H23 -0.381 0.561 -0.463 -0.670 1.269 1.655
H24 0.263 0.068 -0.151 -1.947 0.322 -4.014
H25 0.972 0.736 -0.523 -2.544 -0.330 -2.473
H26 0.207 0.652 0.169 -1.945 1.338 -2.562

O=CCOC(=O)/C=C/c1ccc(F)cc1

Energy above the relaxed shape: 4.651 eV

atom Fx Fy Fz x y z
O1 2.762 -1.430 -4.618 -1.875 1.060 5.700
C2 -11.944 -0.862 6.466 -1.319 0.606 4.606
C3 -0.650 3.596 0.228 -2.223 -0.368 3.761
O4 -0.848 -1.440 0.102 -1.445 -0.768 2.651
C5 2.804 -5.882 -2.563 -1.223 0.194 1.756
O6 -1.821 6.501 0.918 -1.479 1.290 1.915
C7 -3.186 -1.338 7.445 -0.472 -0.387 0.519
C8 -0.790 3.574 -1.223 -0.031 0.479 -0.276
C9 7.021 -1.986 -9.283 0.485 0.124 -1.454
C10 -0.042 -0.804 -1.740 1.115 -1.130 -1.827
C11 -3.501 3.124 6.419 1.842 -1.552 -3.157
C12 1.563 0.401 -3.954 1.995 -0.465 -3.918
F13 0.114 -0.103 0.282 2.596 -0.673 -5.140
C14 -2.549 1.622 3.472 1.625 0.851 -3.749
C15 -0.681 2.047 -0.494 0.883 1.088 -2.490
H16 7.784 1.204 -1.746 -0.405 0.710 4.426
H17 -0.037 0.523 -0.491 -2.481 -1.253 4.364
H18 2.522 -2.504 0.776 -3.196 0.373 3.444
H19 0.274 -1.072 -1.021 -0.263 -1.399 0.737
H20 -0.345 0.285 0.871 -0.261 1.529 -0.255
H21 0.206 -0.684 0.307 0.963 -1.923 -1.128
H22 0.553 -1.234 -0.648 2.252 -2.507 -3.160
H23 -0.125 -1.743 1.156 1.789 1.710 -4.483
H24 0.916 -1.793 -0.663 0.490 2.165 -2.275